## Bond lengths and angles, calculated (isolated molecules, atoms numbered as in the SMILES, hydrogens last)

### CSc1ccc2c(c1)O[C@H](C(=O)Oc1ccncc1)C2

bond,length (Å)
C1-S2,1.795
S2-C3,1.758
C3:C4,1.402
C4:C5,1.390
C5:C6,1.386
C6:C7,1.384
C7:C8,1.383
C7-O9,1.369
O9-C10,1.427
C10-C11,1.521
C11=O12,1.199
C11-O13,1.351
O13-C14,1.386
C14:C15,1.385
C15:C16,1.390
C16:N17,1.335
N17:C18,1.335
C18:C19,1.389
C10-C20,1.544
C8:C3,1.397
C19:C14,1.384
C20-C6,1.504
C1-H21,1.088
C1-H22,1.088
C1-H23,1.087
C4-H24,1.081
C5-H25,1.081
C8-H26,1.079
C10-H27,1.086
C15-H28,1.077
C16-H29,1.082
C18-H30,1.082
C19-H31,1.080
C20-H32,1.091
C20-H33,1.088

angle,value (degrees)
C1-S2-C3,102.7
S2-C3-C4,116.0
S2-C3-C8,123.5
C4-C3-C8,120.5
C3-C4-C5,120.8
C4-C5-C6,119.1
C5-C6-C7,119.1
C5-C6-C20,132.9
C7-C6-C20,107.9
C6-C7-C8,123.6
C6-C7-O9,112.9
C8-C7-O9,123.6
C7-C8-C3,116.9
C7-O9-C10,106.5

### CO[C@H](CO)CCl

bond,length (Å)
C1-O2,1.415
O2-C3,1.419
C3-C4,1.515
C4-O5,1.410
C3-C6,1.519
C6-Cl7,1.784
C1-H8,1.086
C1-H9,1.092
C1-H10,1.092
C3-H11,1.095
C4-H12,1.087
C4-H13,1.096
O5-H14,0.961
C6-H15,1.085
C6-H16,1.086

angle,value (degrees)
C1-O2-C3,113.6
O2-C3-C4,105.9
O2-C3-C6,109.0
C4-C3-C6,112.5
C3-C4-O5,110.9
C3-C6-Cl7,110.9

### CC[C@@H]1CC[C@@H]([SiH3])CC1

bond,length (Å)
C1-C2,1.523
C2-C3,1.526
C3-C4,1.527
C4-C5,1.526
C5-C6,1.533
C6-Si7,1.872
C6-C8,1.533
C8-C9,1.525
C9-C3,1.527
C1-H10,1.089
C1-H11,1.089
C1-H12,1.091
C2-H13,1.093
C2-H14,1.094
C3-H15,1.098
C4-H16,1.096
C4-H17,1.091
C5-H18,1.092
C5-H19,1.096
C6-H20,1.098
Si7-H21,1.479
Si7-H22,1.479
Si7-H23,1.480
C8-H24,1.096
C8-H25,1.092
C9-H26,1.096
C9-H27,1.093

angle,value (degrees)
C1-C2-C3,114.3
C2-C3-C4,112.5
C2-C3-C9,110.6
C4-C3-C9,109.9
C3-C4-C5,112.0
C4-C5-C6,111.8
C5-C6-Si7,111.7
C5-C6-C8,110.0
Si7-C6-C8,111.6
C6-C8-C9,111.4
C8-C9-C3,112.3

### NC[C@]12CCC[C@]13C[C@H](CCc1ncc[nH]1)C[C@H]3N[C@H](NO)C2

bond,length (Å)
N1-C2,1.473
C2-C3,1.531
C3-C4,1.535
C4-C5,1.543
C5-C6,1.546
C6-C7,1.541
C7-C8,1.532
C8-C9,1.555
C9-C10,1.523
C10-C11,1.526
C11-C12,1.494
C12:N13,1.313
N13:C14,1.378
C14:C15,1.364
C15:N16,1.377
C9-C17,1.552
C17-C18,1.519
C18-N19,1.452
N19-C20,1.460
C20-N21,1.465
N21-O22,1.433
C20-C23,1.528
C7-C3,1.543
N16:C12,1.362
C23-C3,1.543
C18-C7,1.534
N1-H24,1.012
N1-H25,1.013
C2-H26,1.088
C2-H27,1.096
C4-H28,1.093
C4-H29,1.092
C5-H30,1.089
C5-H31,1.089
C6-H32,1.091
C6-H33,1.089
C8-H34,1.092
C8-H35,1.094
C9-H36,1.090
C10-H37,1.094
C10-H38,1.091
C11-H39,1.093
C11-H40,1.092
C14-H41,1.075
C15-H42,1.074
N16-H43,1.003
C17-H44,1.093
C17-H45,1.090
C18-H46,1.094
N19-H47,1.012
C20-H48,1.096
N21-H49,1.014
O22-H50,0.974
C23-H51,1.092
C23-H52,1.089

angle,value (degrees)
N1-C2-C3,112.7
C2-C3-C4,112.4
C2-C3-C7,112.5
C2-C3-C23,113.2
C4-C3-C7,103.0
C4-C3-C23,108.3
C7-C3-C23,106.9
C3-C4-C5,105.3
C4-C5-C6,106.2
C5-C6-C7,105.7
C6-C7-C8,109.4
C6-C7-C3,103.0
C6-C7-C18,114.8
C8-C7-C3,119.1

### NC[C@]12CCC[C@]13C[C@@H](CCc1ncc[nH]1)C[C@H]3N[C@@H](NO)C2

bond,length (Å)
N1-C2,1.464
C2-C3,1.536
C3-C4,1.531
C4-C5,1.540
C5-C6,1.547
C6-C7,1.546
C7-C8,1.537
C8-C9,1.559
C9-C10,1.523
C10-C11,1.530
C11-C12,1.492
C12:N13,1.314
N13:C14,1.377
C14:C15,1.365
C15:N16,1.377
C9-C17,1.547
C17-C18,1.517
C18-N19,1.451
N19-C20,1.460
C20-N21,1.450
N21-O22,1.444
C20-C23,1.522
C7-C3,1.547
N16:C12,1.362
C23-C3,1.546
C18-C7,1.528
N1-H24,1.011
N1-H25,1.011
C2-H26,1.097
C2-H27,1.092
C4-H28,1.090
C4-H29,1.092
C5-H30,1.089
C5-H31,1.089
C6-H32,1.089
C6-H33,1.089
C8-H34,1.087
C8-H35,1.091
C9-H36,1.093
C10-H37,1.091
C10-H38,1.093
C11-H39,1.092
C11-H40,1.090
C14-H41,1.075
C15-H42,1.074
N16-H43,1.003
C17-H44,1.092
C17-H45,1.093
C18-H46,1.105
N19-H47,1.014
C20-H48,1.099
N21-H49,1.017
O22-H50,0.959
C23-H51,1.093
C23-H52,1.091

angle,value (degrees)
N1-C2-C3,113.6
C2-C3-C4,113.6
C2-C3-C7,115.6
C2-C3-C23,108.6
C4-C3-C7,102.8
C4-C3-C23,108.6
C7-C3-C23,107.2
C3-C4-C5,104.9
C4-C5-C6,106.0
C5-C6-C7,106.1
C6-C7-C8,110.0
C6-C7-C3,102.7
C6-C7-C18,113.2
C8-C7-C3,118.9